## Electron affinities of radicals (computed, gas phase, 298.15 K, ±2 kJ/mol)

radical                       anion                          electron affinity (kJ/mol)
CCC(=O)c1cccc(C[NH])c1        CCC(=O)c1cccc(C[NH-])c1        122.2
[NH]C(CC=O)c1ccc(F)cc1        [NH-]C(CC=O)c1ccc(F)cc1        162.5
CC(=O)[C]1CCN(C(F)(F)F)CC1    CC(=O)[C-]1CCN(C(F)(F)F)CC1    182.3
C[CH]C(=O)c1cccc(CN)c1        C[CH-]C(=O)c1cccc(CN)c1        188.9
Nc1cccc(C(=O)O[CH]C=O)c1      Nc1cccc(C(=O)O[CH-]C=O)c1      197.7
[NH]c1cccc(C(=O)OCC=O)c1      [NH-]c1cccc(C(=O)OCC=O)c1      205.5
[CH2]C(=O)C1=CC1C             [CH2-]C(=O)C1=CC1C             207.4
[CH2]C(=O)C1CCN(C(F)(F)F)CC1  [CH2-]C(=O)C1CCN(C(F)(F)F)CC1  209.9
NC([CH]C=O)c1ccc(F)cc1        NC([CH-]C=O)c1ccc(F)cc1        222.2
[O]CN1CCC(Cl)C1               [O-]CN1CCC(Cl)C1               226.4